**Computed geometry (gas phase, Å, at the energy minimum)**

NC/C=C\C(=O)O, C4H7NO2

Rotational constants (GHz): 5.099, 1.910, 1.488

14
NC/C=C\C(=O)O
C -0.520 -0.749 -1.184
H -0.484 1.556 0.503
H 0.790 0.639 -1.983
O -2.422 -1.928 -0.504
O -1.147 -1.151 1.133
H 1.239 0.953 2.033
N 1.074 0.384 1.212
C 0.260 0.335 -1.089
H -0.601 -1.253 -2.137
C -1.438 -1.326 -0.155
C 0.473 1.187 0.134
H 1.966 0.009 0.917
H 1.080 2.053 -0.133
H -0.271 -0.708 1.252

N#CC[C@@H](Cl)CCC=O, C6H8ClNO

Rotational constants (GHz): 2.144, 0.817, 0.719

17
N#CC[C@@H](Cl)CCC=O
H 0.279 2.651 -1.218
H -0.526 -0.951 -0.915
N -2.823 2.196 -0.864
H -1.505 -0.243 0.369
C -0.484 -0.479 0.070
H 1.923 -2.727 1.317
C -0.269 1.711 -1.184
C 0.294 0.816 -0.085
C -1.693 1.998 -1.005
H 1.335 0.611 -0.315
C 0.134 -1.447 1.062
H 0.292 -0.973 2.034
H -0.138 1.207 -2.143
O 1.969 -1.777 -0.449
C 1.444 -2.027 0.611
H -0.538 -2.289 1.252
Cl 0.306 1.724 1.463